## Conformers (computed, isolated molecules, atoms numbered as in the SMILES, hydrogens last, ±0.1 kcal/mol)

### CP(C)c1nc(NCC(F)F)no1

{"conformer": "1", "shape": "C1-P2-C4-N5 34°; N5-C6-N7-C8 169°; C6-N7-C8-C9 -72°; N7-C8-C9-F10 -178°", "energy_above_the_lowest_kcal_per_mol": 0.00}
{"conformer": "2", "shape": "C1-P2-C4-N5 -139°; N5-C6-N7-C8 169°; C6-N7-C8-C9 -72°; N7-C8-C9-F10 -179°", "energy_above_the_lowest_kcal_per_mol": 0.05}
{"conformer": "3", "shape": "C1-P2-C4-N5 -36°; N5-C6-N7-C8 -166°; C6-N7-C8-C9 -166°; N7-C8-C9-F10 -60°", "energy_above_the_lowest_kcal_per_mol": 0.71}
{"conformer": "4", "shape": "C1-P2-C4-N5 -142°; N5-C6-N7-C8 -21°; C6-N7-C8-C9 -72°; N7-C8-C9-F10 -179°", "energy_above_the_lowest_kcal_per_mol": 1.09}
{"conformer": "5", "shape": "C1-P2-C4-N5 142°; N5-C6-N7-C8 -18°; C6-N7-C8-C9 -71°; N7-C8-C9-F10 -60°", "energy_above_the_lowest_kcal_per_mol": 1.19}

### OC/C=C/C=C/C=C\CF

{"conformer": "1", "shape": "H11-O1-C2-C3 56°; O1-C2-C3-C4 -120°; C3-C4-C5-C6 180°; C5-C6-C7-C8 178°; C7-C8-C9-F10 130°", "energy_above_the_lowest_kcal_per_mol": 0.00}
{"conformer": "2", "shape": "H11-O1-C2-C3 63°; O1-C2-C3-C4 8°; C3-C4-C5-C6 -179°; C5-C6-C7-C8 179°; C7-C8-C9-F10 131°", "energy_above_the_lowest_kcal_per_mol": 0.40}
{"conformer": "3", "shape": "H11-O1-C2-C3 -169°; O1-C2-C3-C4 -125°; C3-C4-C5-C6 179°; C5-C6-C7-C8 178°; C7-C8-C9-F10 130°", "energy_above_the_lowest_kcal_per_mol": 1.17}
{"conformer": "4", "shape": "H11-O1-C2-C3 65°; O1-C2-C3-C4 115°; C3-C4-C5-C6 180°; C5-C6-C7-C8 178°; C7-C8-C9-F10 130°", "energy_above_the_lowest_kcal_per_mol": 1.41}
{"conformer": "5", "shape": "H11-O1-C2-C3 58°; O1-C2-C3-C4 -120°; C3-C4-C5-C6 -28°; C5-C6-C7-C8 -179°; C7-C8-C9-F10 -125°", "energy_above_the_lowest_kcal_per_mol": 3.12}